Geometry and vibrations, calculated (isolated molecules, Å, at the energy minimum)

C=C[C@H](CO)S/C=C/[N+](=O)[O-], C6H9NO3S

Harmonic vibrations (cm^-1): 33, 47, 64, 112, 126, 153, 209, 223, 239, 266, 317, 356, 389, 446, 531, 550, 597, 698, 724, 738, 836, 887, 952, 964, 973, 980, 991, 1011, 1026, 1102, 1162, 1203, 1220, 1274, 1290, 1307, 1335, 1380, 1394, 1428, 1461, 1515, 1573, 1650, 1684, 3015, 3062, 3103, 3157, 3169, 3175, 3248, 3256, 3798
Zero-point energy: 4.116 eV
Entropy at 298.15 K (vibrations below 60 cm^-1 counted as 60): 461.7 J/(mol K)
Rotational constants (GHz): 1.465, 0.495, 0.445

20
C=C[C@H](CO)S/C=C/[N+](=O)[O-] C6H9NO3S
H 0.92 3.27 0.20
O -3.01 -1.17 -3.37
C -1.18 -0.43 -0.51
O -1.44 0.31 -3.10
O 1.91 -1.94 1.32
H -0.57 0.38 -0.91
H 0.63 -0.09 2.62
H 1.11 -2.42 1.09
C -2.06 -1.02 -1.32
H 1.65 -0.56 -0.21
H -2.74 -1.82 -1.08
H 2.65 -0.08 1.17
N -2.17 -0.59 -2.70
S -1.00 -0.83 1.16
C 0.55 0.07 1.55
C 0.40 1.53 1.26
C 1.10 2.21 0.35
C 1.74 -0.61 0.88
H -0.36 2.04 1.84
H 1.86 1.75 -0.26

C=C[C@H](CO)S/C=C\[N+](=O)[O-], C6H9NO3S

Harmonic vibrations (cm^-1): 40, 70, 86, 99, 134, 162, 185, 215, 271, 348, 375, 388, 406, 449, 544, 595, 625, 676, 720, 744, 805, 825, 943, 947, 974, 983, 992, 1013, 1030, 1103, 1164, 1201, 1205, 1275, 1307, 1334, 1346, 1385, 1393, 1430, 1461, 1515, 1555, 1640, 1682, 3006, 3055, 3100, 3155, 3166, 3170, 3246, 3263, 3791
Zero-point energy: 4.128 eV
Entropy at 298.15 K (vibrations below 60 cm^-1 counted as 60): 453.5 J/(mol K)
Rotational constants (GHz): 1.721, 0.510, 0.452

20
C=C[C@H](CO)S/C=C\[N+](=O)[O-] C6H9NO3S
H -1.16 -3.01 1.64
H -0.92 2.54 0.09
O 3.09 0.53 -3.57
O -1.66 2.29 0.66
H -0.14 0.95 2.29
H 0.58 -1.43 2.22
O 2.91 1.44 -1.60
C -0.31 -1.08 1.70
C -1.26 -1.97 1.37
N 2.58 0.63 -2.46
H -2.47 0.63 1.45
H 1.29 -0.97 -2.94
C 0.83 -0.21 -1.00
C -1.65 0.88 0.78
H -1.84 0.40 -0.18
C 1.50 -0.26 -2.15
S 1.09 0.87 0.33
H -2.16 -1.68 0.85
H 0.04 -0.94 -0.86
C -0.34 0.37 1.38